Geometry, calculated (isolated molecules, Å, at the energy minimum)

CC[C@H]1[C@@H](CCO)CN[C@@H]1Cl, C8H16ClNO:

27
C8H16ClNO
C -1.128 1.093 -2.432
C -0.601 -0.183 -1.791
C 0.566 0.087 -0.853
C 0.296 0.905 0.428
C -1.051 0.667 1.121
C -1.392 -0.741 1.598
O -0.630 -1.170 2.708
C 1.519 0.523 1.262
N 1.617 -0.923 1.021
C 1.281 -1.178 -0.353
Cl 2.758 -1.508 -1.377
H -0.338 1.597 -2.990
H -1.943 0.880 -3.123
H -1.501 1.792 -1.684
H -0.260 -0.865 -2.573
H -1.404 -0.695 -1.260
H 1.316 0.648 -1.416
H 0.345 1.968 0.185
H -1.845 0.986 0.440
H -1.106 1.327 1.990
H -2.433 -0.750 1.920
H -1.306 -1.460 0.776
H 0.252 -1.350 2.350
H 2.402 1.062 0.904
H 1.389 0.716 2.325
H 2.498 -1.336 1.291
H 0.702 -2.091 -0.466

Rotational constants (GHz): 1.084, 0.790, 0.555

CC[C@H]1[C@@H](CCc2ncon2)C[C@H]1C(C)C, C13H22N2O:

38
C13H22N2O
C -2.482 -1.408 -0.668
C -1.560 -0.260 -1.062
C -1.179 0.622 0.119
C 0.030 0.114 0.966
C 0.372 -1.357 1.075
C 1.749 -1.550 1.714
C 2.074 -2.989 1.883
N 1.362 -3.829 2.720
C 1.962 -4.954 2.530
O 2.970 -4.910 1.663
N 3.038 -3.575 1.230
C 0.949 1.022 0.121
C -0.297 1.854 -0.245
C -0.388 2.508 -1.610
C -1.724 3.223 -1.778
C 0.769 3.480 -1.808
H -3.405 -1.022 -0.236
H -2.022 -2.063 0.070
H -2.747 -2.015 -1.533
H -2.068 0.350 -1.812
H -0.664 -0.649 -1.551
H -2.078 0.849 0.695
H -0.054 0.537 1.970
H -0.372 -1.883 1.676
H 0.378 -1.821 0.086
H 2.523 -1.088 1.103
H 1.766 -1.075 2.697
H 1.748 -5.906 2.984
H 1.330 0.486 -0.752
H 1.778 1.523 0.617
H -0.444 2.624 0.520
H -0.309 1.727 -2.373
H -2.566 2.548 -1.622
H -1.818 3.657 -2.773
H -1.809 4.033 -1.051
H 1.732 2.978 -1.710
H 0.727 3.943 -2.794
H 0.728 4.276 -1.062

Rotational constants (GHz): 1.160, 0.205, 0.187

CC[C@H]1[C@H](CO)[C@H](N)N[C@@]1(Cl)[N+](=O)[O-], C7H14ClN3O3:

28
C7H14ClN3O3
C 1.026 -0.475 -2.707
C 1.591 -0.270 -1.308
C 0.611 0.422 -0.367
C -0.668 -0.366 -0.034
C -1.843 0.088 -0.895
O -2.982 -0.720 -0.723
C -0.922 -0.162 1.485
N -2.265 0.283 1.806
N 0.095 0.821 1.867
C 1.193 0.783 1.007
Cl 2.113 2.292 1.015
N 2.218 -0.344 1.415
O 3.391 -0.217 1.140
O 1.707 -1.325 1.936
H 0.173 -1.152 -2.700
H 1.783 -0.906 -3.359
H 0.705 0.471 -3.144
H 2.502 0.328 -1.364
H 1.874 -1.239 -0.889
H 0.332 1.386 -0.802
H -0.509 -1.429 -0.220
H -1.569 0.029 -1.946
H -2.064 1.142 -0.682
H -3.220 -0.620 0.208
H -0.769 -1.106 2.006
H -2.358 1.274 1.619
H -2.463 0.140 2.786
H 0.318 0.871 2.850

Rotational constants (GHz): 0.824, 0.487, 0.412

CC[C@H]1[C@H](CO)[C@@H](N)N[C@@]1(Cl)[N+](=O)[O-], C7H14ClN3O3:

28
C7H14ClN3O3
C 1.015 -0.566 -2.986
C 0.088 0.074 -1.961
C 0.568 0.006 -0.516
C -0.306 0.803 0.456
C -0.136 2.308 0.418
O -1.055 2.950 1.281
C 0.022 0.235 1.839
N -1.143 0.253 2.690
N 0.613 -1.075 1.535
C 0.604 -1.369 0.180
Cl 1.959 -2.413 -0.292
N -0.697 -2.165 -0.247
O -1.660 -2.030 0.496
O -0.691 -2.789 -1.285
H 2.027 -0.171 -2.894
H 1.060 -1.645 -2.865
H 0.661 -0.353 -3.993
H -0.024 1.134 -2.197
H -0.913 -0.355 -2.036
H 1.600 0.365 -0.460
H -1.355 0.574 0.246
H 0.895 2.562 0.694
H -0.316 2.695 -0.585
H -1.269 2.340 1.997
H 0.779 0.849 2.333
H -1.851 -0.378 2.333
H -0.922 -0.010 3.640
H 0.450 -1.832 2.178

Rotational constants (GHz): 0.874, 0.489, 0.419

CC[C@H]1[C@H](CO)C[C@H](Br)N[C@@]2(NC(F)F)CCC[C@H]12, C13H23BrF2N2O:

42
C13H23BrF2N2O
C 0.403 0.302 3.330
C 1.239 -0.414 2.275
C 0.564 -0.551 0.900
C -0.742 -1.374 0.929
C -0.619 -2.623 1.791
O -1.898 -3.244 1.834
C -1.164 -1.814 -0.483
C -2.036 -0.822 -1.220
Br -2.277 -1.606 -3.120
N -1.608 0.504 -1.222
C -0.226 0.920 -1.141
N 0.649 0.136 -2.018
C 0.604 0.342 -3.399
F 1.298 1.467 -3.807
F 1.227 -0.683 -4.022
C -0.141 2.433 -1.382
C 1.234 2.821 -0.829
C 1.551 1.763 0.257
C 0.327 0.835 0.298
H 0.195 1.334 3.046
H 0.927 0.325 4.284
H -0.555 -0.192 3.491
H 2.182 0.119 2.143
H 1.515 -1.404 2.640
H 1.270 -1.092 0.259
H -1.538 -0.766 1.372
H -0.303 -2.368 2.803
H 0.128 -3.298 1.358
H -1.826 -4.055 2.339
H -1.741 -2.733 -0.413
H -0.276 -2.021 -1.078
H -3.073 -0.873 -0.905
H -2.213 1.138 -1.716
H 1.603 0.089 -1.689
H -0.415 0.432 -3.763
H -0.275 2.701 -2.428
H -0.936 2.905 -0.800
H 1.229 3.830 -0.424
H 1.977 2.794 -1.624
H 2.455 1.201 0.007
H 1.733 2.218 1.230
H -0.448 1.323 0.895

Rotational constants (GHz): 0.334, 0.267, 0.172

CC[C@H]1[C@H](CCOC=O)[C@]2(F)NCCCC[C@@]2(CCO)[C@@H]1Cl, C16H27ClFNO3:

49
C16H27ClFNO3
C 1.574 3.059 2.510
C 2.010 2.001 1.506
C 0.874 1.343 0.727
C 1.403 0.320 -0.312
C 1.170 0.759 -1.756
C 2.003 1.985 -2.074
O 1.780 2.413 -3.431
C 0.709 3.191 -3.611
O -0.045 3.560 -2.753
C 0.754 -1.014 0.089
F 1.603 -1.488 1.154
N 0.714 -1.967 -0.942
C 0.319 -3.333 -0.589
C -1.166 -3.455 -0.278
C -1.551 -3.113 1.160
C -1.083 -1.758 1.732
C -0.588 -0.662 0.777
C -1.614 -0.209 -0.286
C -3.076 -0.416 0.058
O -3.809 0.098 -1.049
C -0.091 0.540 1.612
Cl -1.423 1.546 2.262
H 0.974 3.831 2.027
H 2.443 3.536 2.961
H 0.973 2.630 3.309
H 2.574 1.212 2.014
H 2.699 2.451 0.786
H 0.299 2.115 0.208
H 2.479 0.181 -0.169
H 1.445 -0.034 -2.452
H 0.121 0.990 -1.927
H 3.067 1.763 -2.023
H 1.772 2.812 -1.405
H 0.622 3.449 -4.670
H 1.602 -1.979 -1.423
H 0.549 -3.941 -1.463
H 0.909 -3.723 0.248
H -1.463 -4.491 -0.456
H -1.723 -2.847 -0.992
H -1.149 -3.896 1.805
H -2.635 -3.193 1.244
H -0.270 -1.940 2.433
H -1.893 -1.324 2.322
H -1.419 -0.728 -1.223
H -1.492 0.856 -0.486
H -3.339 0.115 0.974
H -3.299 -1.476 0.195
H -4.742 0.063 -0.835
H 0.431 0.170 2.492

Rotational constants (GHz): 0.299, 0.201, 0.187